**Computed reaction thermochemistry (isolated molecules, 298.15 K, from a machine-learned potential, ±0.03 eV)**

{"reaction": "CC(N)CCS(C)(=O)=O + chlorine (ClCl) → CC(N)C(Cl)CS(C)(=O)=O + hydrogen chloride (Cl)", "type": "chlorination of a saturated carbon", "delta_h_ev": -1.264, "gibbs_energy_of_reaction_ev": -1.239}